# Electron affinities of radicals (calculated, gas phase, 298.15 K, ±0.02 eV)

| radical | anion | electron affinity (eV) |
| --- | --- | --- |
| O=C1CCC(C2CC2)C[C]1C1CC1 | O=C1CCC(C2CC2)C[C-]1C1CC1 | 1.494 |
| CCCC=CC(=O)[CH]OC | CCCC=CC(=O)[CH-]OC | 1.636 |
| O=C1[CH]CC(C2CC2)CC1C1CC1 | O=C1[CH-]CC(C2CC2)CC1C1CC1 | 1.670 |
| [O]c1cccs1 | [O-]c1cccs1 | 2.022 |
| COC(=O)[C](NC(=O)c1ccccc1)SC | COC(=O)[C-](NC(=O)c1ccccc1)SC | 2.072 |
| C=C[C](OC(=O)Cc1cccs1)S(C)(=O)=O | C=C[C-](OC(=O)Cc1cccs1)S(C)(=O)=O | 2.232 |
| [CH2]C(=O)c1ccnc(CC)c1 | [CH2-]C(=O)c1ccnc(CC)c1 | 2.340 |
| PC=C[S] | PC=C[S-] | 2.409 |
| [CH2]S(=O)(=O)C(C=C)OC(=O)Cc1cccs1 | C=CC(OC(=O)Cc1cccs1)S([CH2-])(=O)=O | 2.603 |
| C=CC(OC(=O)[CH]c1cccs1)S(C)(=O)=O | C=CC(OC(=O)[CH-]c1cccs1)S(C)(=O)=O | 2.663 |
| [O]Cc1ccc([N+](=O)[O-])cn1 | O=[N+]([O-])c1ccc(C[O-])nc1 | 2.693 |
| [O]C(=Cc1ccncc1)Cc1ccc(Cl)cc1 | [O-]C(=Cc1ccncc1)Cc1ccc(Cl)cc1 | 2.776 |
| COC(=O)C([N]C(=O)c1ccccc1)SC | COC(=O)C([N-]C(=O)c1ccccc1)SC | 3.390 |